Calculated positions (Å), a relaxed molecule. Atoms in no particular order

H1: at (-1.10, 2.86, 0.88)
C2: at (0.11, 0.69, 1.98)
F3: at (2.34, 4.26, -0.06)
H4: at (1.65, 0.07, 1.10)
H5: at (-0.89, 2.39, -0.84)
C6: at (-0.51, 0.83, 0.58)
C7: at (-0.77, -1.97, 0.44)
H8: at (0.56, -3.68, -2.76)
O9: at (-0.50, 1.00, 2.96)
C10: at (0.19, -3.21, -1.86)
H11: at (-1.14, -1.52, 1.35)
C12: at (-0.51, -3.96, -0.92)
H13: at (-1.52, -3.91, 0.97)
O14: at (1.35, 0.21, 2.01)
C15: at (1.06, 3.99, -0.18)
H16: at (-1.55, 0.50, 0.65)
C17: at (-0.08, -1.24, -0.51)
C18: at (0.41, -1.86, -1.67)
C19: at (-0.99, -3.34, 0.23)
H20: at (-0.68, -5.01, -1.07)
F21: at (0.70, 4.19, -1.45)
C22: at (-0.50, 2.28, 0.17)
O23: at (0.20, 0.10, -0.40)
O24: at (0.86, 2.72, 0.22)
F25: at (0.36, 4.86, 0.56)
H26: at (0.94, -1.26, -2.39)

Bonds of each atom but hydrogen, with their lengths:
C2: C6 1.54, O9 1.20, O14 1.33
F3: C15 1.31
C6: C2 1.54, H16 1.09, C22 1.51, O23 1.41
C7: H11 1.08, C17 1.38, C19 1.40
O9: C2 1.20
C10: H8 1.08, C12 1.39, C18 1.38
C12: C10 1.39, C19 1.39, H20 1.07
O14: C2 1.33, H4 0.97
C15: F3 1.31, F21 1.34, O24 1.35, F25 1.34
C17: C7 1.38, C18 1.40, O23 1.37
C18: C10 1.38, C17 1.40, H26 1.08
C19: C7 1.40, C12 1.39, H13 1.07
F21: C15 1.34
C22: H1 1.10, H5 1.09, C6 1.51, O24 1.43
O23: C6 1.41, C17 1.37
O24: C15 1.35, C22 1.43
F25: C15 1.34

Double bond: C2=O9
Aromatic bonds: C7:C17, C7:C19, C10:C12, C10:C18, C12:C19, C17:C18

SMILES: O=C(O)[C@@H](COC(F)(F)F)Oc1ccccc1

Atoms in the order of the SMILES: O9, C2, O14, C6, C22, O24, C15, F25, F21, F3, O23, C17, C7, C19, C12, C10, C18